## Deprotonation enthalpies (computed, gas phase, 298.15 K, ±0.02 eV)

### CSCC(Cl)[N+](=O)[O-]

{"ion_formed": "CSC[C-](Cl)[N+](=O)[O-]", "atom": "C", "deprotonation_enthalpy_ev": 14.808}

### O=C(O)c1ccc(F)s1

{"ion_formed": "O=C([O-])c1ccc(F)s1", "atom": "O", "deprotonation_enthalpy_ev": 14.482}

### CSC1CCCC(N)C1

{"ion_formed": "CSC1CCCC([NH-])C1", "atom": "N", "deprotonation_enthalpy_ev": 16.896}

### C#CC(C)CCCC

{"ion_formed": "[C-]#CC(C)CCCC", "atom": "C", "deprotonation_enthalpy_ev": 16.427}

### C=CCNC=CC(F)F

{"ion_formed": "C=CC[N-]C=CC(F)F", "atom": "N", "deprotonation_enthalpy_ev": 15.315}

### O=C(CS)NO

{"ion_formed": "O=C(C[S-])NO", "atom": "S", "deprotonation_enthalpy_ev": 14.545}
{"ion_formed": "O=C(CS)[N-]O", "atom": "N", "deprotonation_enthalpy_ev": 14.594}
{"ion_formed": "O=C(CS)N[O-]", "atom": "O", "deprotonation_enthalpy_ev": 15.055}
{"ion_formed": "O=C([CH-]S)NO", "atom": "C", "deprotonation_enthalpy_ev": 15.263}

### O=C(CO)CC(O)F

{"ion_formed": "O=C(CO)CC([O-])F", "atom": "O", "deprotonation_enthalpy_ev": 14.628}
{"ion_formed": "O=C([CH-]C(O)F)CO", "atom": "C", "deprotonation_enthalpy_ev": 14.744}
{"ion_formed": "O=C([CH-]O)CC(O)F", "atom": "C", "deprotonation_enthalpy_ev": 14.922}